Bonds broken and formed, computed (gas phase, 298.15 K, bond dissociation enthalpies in kJ/mol, from a machine-learned potential, ±2 kJ/mol)

CC(=O)CCN(C)N=O + CCl -> CCC(C)=O + CN(CCl)N=O; broken C-C in CC(=O)CCN(C)N=O 314, C-Cl in CCl 350; formed C-C in CCC(C)=O 354, C-Cl in CN(CCl)N=O 306; ΔH 664 - 660 = 4 kJ/mol